Computed geometry (isolated molecules, Å, at the energy minimum)

21
C7H12O2
O -2.0426 -1.1965 0.6733
C 1.6910 1.5893 1.3559
H 0.7704 1.1694 -0.5152
H -1.9037 -2.7170 -1.7467
H -1.0633 -0.7668 2.3335
C -1.0412 -0.8177 0.1015
H 0.0984 -1.1556 -1.6559
H 3.6530 2.3494 1.4507
C 0.1357 -0.3168 0.9246
H -1.8408 -1.6578 -3.1582
H -0.9811 0.2092 -1.7340
H 2.9763 2.0694 -0.2452
O -0.1745 -0.3870 2.2903
C 0.5251 1.1151 0.5467
H 0.9848 -0.9771 0.7045
C -1.9691 -1.6827 -2.0782
C 2.8334 2.0241 0.8270
H -0.3440 1.7528 0.7309
C -0.9121 -0.8297 -1.3997
H 1.5704 1.5495 2.4312
H -2.9660 -1.3234 -1.8369

Structure: C=CC[C@@H](O)C(=O)CC

21
C7H10O4
O -2.5464 -1.8096 -1.2868
H 2.4718 1.2421 0.0743
O -2.2701 -1.3264 0.8820
C 1.1818 -0.3617 0.8483
H -0.5282 -0.2084 -1.4255
H 1.8750 -1.2011 -1.6808
C -0.7978 1.0945 0.2311
H 0.2100 2.4363 1.7220
H 2.9103 0.2660 -2.1129
O 0.6400 1.6390 2.0589
H -3.0200 -2.5487 -0.8842
C -1.3557 0.1493 -0.8080
C 2.0411 0.2843 -0.1920
C 2.2840 -0.2401 -1.3930
C -2.0894 -1.0505 -0.2740
H 1.7822 -0.6169 1.7230
O -1.0025 2.2861 0.1419
C 0.0720 0.5635 1.3573
H 0.7509 -1.2906 0.4695
H -2.0224 0.7083 -1.4621
H -0.5864 -0.0155 2.0111

Structure: C=CC[C@@H](O)C(=O)CC(=O)O

28
C10H16O2
H 1.3591 -0.0004 -2.7098
O 2.9710 -0.8323 1.7889
H 2.1771 1.6321 -2.4314
H -1.3641 2.3280 0.9047
C 2.0156 0.6146 -2.1066
H -0.2780 -0.7023 -0.7010
H 3.2675 0.7629 -0.4344
H -3.7973 -0.7073 0.2653
H -3.8025 1.7588 0.7142
C 0.6940 -0.4492 1.1601
C 2.6113 0.1284 -1.0184
H -3.5600 1.9287 -1.0330
C -3.0083 -0.0859 -0.1533
C -1.7166 0.1036 0.6727
H 1.6854 -2.3238 1.2090
H 3.3632 -1.8106 -0.5327
H -0.7713 -1.8397 0.5321
H -1.0912 1.6621 -0.7169
H -2.7742 -0.4372 -1.1594
C 2.4181 -1.2653 -0.5104
H -1.9406 0.0697 1.7393
C -0.5359 -0.7842 0.3591
C -1.6855 1.5717 0.1943
C -3.1903 1.4480 -0.1307
O 0.7202 0.4484 1.9771
H 1.7114 -1.8056 -1.1422
H 2.5755 -0.1226 2.3151
C 1.9463 -1.2904 0.9482

Structure: C=CC[C@@H](O)C(=O)CC1CCC1

22
C8H11NO2
H -1.3135 2.1332 1.2537
H -0.3222 -2.6926 0.8572
H -1.5275 2.8325 -0.3351
C 1.1988 -1.6259 1.8232
C 0.8706 -1.6304 -0.6548
C -0.9162 0.1600 -0.6113
H 0.9120 -1.9417 2.8155
C -0.0037 1.3005 -0.2448
H 2.0619 -0.9768 1.7400
C 0.5317 -2.0353 0.7448
H 0.7365 0.9242 0.4639
C -0.7798 2.4630 0.3646
H 1.1599 -2.5034 -1.2420
O -2.0933 0.1558 -0.3180
H 0.5490 1.6167 -1.1314
H 1.7138 -0.9376 -0.6590
C -0.3268 -1.0084 -1.3827
H -2.1367 -1.6090 -1.2595
C 0.1192 3.5583 0.7235
O -1.3115 -1.9809 -1.5995
H 0.0218 -0.6085 -2.3439
N 0.8560 4.4064 0.9954

Structure: C=CC[C@@H](O)C(=O)CCC#N